Conformers (calculated, isolated molecules, atoms numbered as in the SMILES, hydrogens last, ±0.1 kcal/mol)

N[C@H]1[C@H](/N=C/c2nc(B(O)O)co2)CS[C@H]1O

conformer: shape | ΔE (kcal/mol)
- 1: H18-N1-C2-C3 159°; C2-C3-N4-C5 99°; N4-C5-C6-N7 -179°; N7-C8-B9-O10 0°; C8-B9-O10-H23 0° | 0.00
- 2: H18-N1-C2-C3 -86°; C2-C3-N4-C5 97°; N4-C5-C6-N7 -178°; N7-C8-B9-O10 179°; C8-B9-O10-H23 -1°; hydrogen bond N1-H···O17 2.25 Å | 3.18
- 3: H18-N1-C2-C3 -62°; C2-C3-N4-C5 114°; N4-C5-C6-N7 180°; N7-C8-B9-O10 180°; C8-B9-O10-H23 179° | 6.34
- 4: H18-N1-C2-C3 -37°; C2-C3-N4-C5 -62°; N4-C5-C6-N7 -178°; N7-C8-B9-O10 1°; C8-B9-O10-H23 180° | 11.79

N[C@H]1[C@H](/N=C/c2nc(B(O)O)co2)CS[C@@H]1O

- 1: H18-N1-C2-C3 167°; C2-C3-N4-C5 125°; N4-C5-C6-N7 -179°; N7-C8-B9-O10 -1°; C8-B9-O10-H23 0°; hydrogen bond O17-H···N4 2.05 Å | 0.00
- 2: H18-N1-C2-C3 57°; C2-C3-N4-C5 123°; N4-C5-C6-N7 -178°; N7-C8-B9-O10 180°; C8-B9-O10-H23 -180°; hydrogen bond O17-H···N4 2.06 Å | 0.93
- 3: H18-N1-C2-C3 72°; C2-C3-N4-C5 128°; N4-C5-C6-N7 -180°; N7-C8-B9-O10 180°; C8-B9-O10-H23 -180°; hydrogen bond O17-H···N4 2.14 Å | 1.70
- 4: H18-N1-C2-C3 70°; C2-C3-N4-C5 119°; N4-C5-C6-N7 -180°; N7-C8-B9-O10 0°; C8-B9-O10-H23 0° | 2.28
- 5: H18-N1-C2-C3 -75°; C2-C3-N4-C5 102°; N4-C5-C6-N7 -178°; N7-C8-B9-O10 -180°; C8-B9-O10-H23 180° | 4.53

N[C@H]1[C@H](/N=C\c2nc(B(O)O)co2)CS[C@H]1O

- 1: H18-N1-C2-C3 -62°; C2-C3-N4-C5 156°; N4-C5-C6-N7 9°; N7-C8-B9-O10 -2°; C8-B9-O10-H23 0° | 0.00
- 2: H18-N1-C2-C3 166°; C2-C3-N4-C5 147°; N4-C5-C6-N7 13°; N7-C8-B9-O10 -1°; C8-B9-O10-H23 0° | 0.86
- 3: H18-N1-C2-C3 -62°; C2-C3-N4-C5 153°; N4-C5-C6-N7 -173°; N7-C8-B9-O10 0°; C8-B9-O10-H23 0° | 1.02
- 4: H18-N1-C2-C3 -68°; C2-C3-N4-C5 162°; N4-C5-C6-N7 7°; N7-C8-B9-O10 -180°; C8-B9-O10-H23 -180° | 7.41

N[C@H]1[C@@H](/N=C/c2nc(B(O)O)co2)CS[C@H]1O

- 1: H18-N1-C2-C3 70°; C2-C3-N4-C5 -132°; N4-C5-C6-N7 180°; N7-C8-B9-O10 179°; C8-B9-O10-H23 180°; hydrogen bond O17-H···N1 2.08 Å | 0.00
- 2: H18-N1-C2-C3 42°; C2-C3-N4-C5 -130°; N4-C5-C6-N7 -179°; N7-C8-B9-O10 180°; C8-B9-O10-H23 180° | 0.15
- 3: H18-N1-C2-C3 -82°; C2-C3-N4-C5 -113°; N4-C5-C6-N7 178°; N7-C8-B9-O10 179°; C8-B9-O10-H23 180°; hydrogen bond O17-H···N4 2.09 Å | 3.27
- 4: H18-N1-C2-C3 160°; C2-C3-N4-C5 -132°; N4-C5-C6-N7 179°; N7-C8-B9-O10 -180°; C8-B9-O10-H23 0° | 3.54

CP(C)CC(=N)OCc1ccc(Cl)cc1

- 1: C1-P2-C4-C5 -165°; P2-C4-C5-N6 -64°; C4-C5-O7-C8 -169°; C5-O7-C8-C9 83°; O7-C8-C9-C10 -100° | 0.00
- 2: C1-P2-C4-C5 -46°; P2-C4-C5-N6 -87°; C4-C5-O7-C8 -177°; C5-O7-C8-C9 177°; O7-C8-C9-C10 -49° | 0.37
- 3: C1-P2-C4-C5 -44°; P2-C4-C5-N6 -87°; C4-C5-O7-C8 -179°; C5-O7-C8-C9 -86°; O7-C8-C9-C10 100° | 0.44
- 4: C1-P2-C4-C5 -168°; P2-C4-C5-N6 -70°; C4-C5-O7-C8 -177°; C5-O7-C8-C9 178°; O7-C8-C9-C10 -102° | 1.42
- 5: C1-P2-C4-C5 -69°; P2-C4-C5-N6 -52°; C4-C5-O7-C8 -180°; C5-O7-C8-C9 179°; O7-C8-C9-C10 -100° | 1.49

O=[N+]([O-])c1ccc(/C(C[SiH3])=N/O)cc1

- 1: O1-N2-C4-C5 -179°; C6-C7-C8-C9 168°; C7-C8-C9-Si10 92°; C8-N11-O12-H22 -180° | 0.00
- 2: O1-N2-C4-C5 179°; C6-C7-C8-C9 -25°; C7-C8-C9-Si10 -86°; C8-N11-O12-H22 178° | 0.51